Torsional energies of CCC(C)=N, computed (isolated molecules, the rest relaxed at each angle, atoms numbered as in the SMILES, hydrogens last, ±0.4 kJ/mol)

C1-C2-C3-C4 angle (degrees),torsional energy (kJ/mol)
0,13
30,7
60,3
90,4
120,7
150,3
180,0
210,3
240,7
270,4
300,3
330,7